Bonds broken and formed, computed (isolated molecules, 298.15 K, bond dissociation enthalpies in kJ/mol, machine-learned potential, ±2 kJ/mol)

COCOCc1ccncc1 + Cl -> ClCOCOCc1ccncc1 + [H][H]: ΔH 54 kJ/mol
  broken: C-H in COCOCc1ccncc1 407, Cl-H in Cl 431
  formed: C-Cl in ClCOCOCc1ccncc1 349, H-H in [H][H] 435